# Vibrations (computed, gas phase, harmonic)

## COC(=O)c1cc(C)c(Oc2cnno2)c(CCO)c1, C13H14N2O5

Frequencies (harmonic, cm-1): 26, 33, 36, 47, 53, 75, 107, 119, 132, 144, 158, 172, 206, 238, 251, 263, 282, 298, 304, 320, 356, 402, 407, 451, 480, 536, 550, 556, 575, 615, 662, 703, 719, 754, 758, 780, 800, 826, 877, 902, 930, 935, 942, 949, 997, 1022, 1045, 1054, 1066, 1070, 1096, 1124, 1134, 1186, 1189, 1200, 1224, 1236, 1268, 1275, 1317, 1334, 1345, 1378, 1396, 1408, 1418, 1423, 1458, 1459, 1477, 1481, 1489, 1494, 1496, 1508, 1514, 1524, 1612, 1648, 1657, 1779, 3030, 3043, 3058, 3067, 3108, 3110, 3114, 3141, 3150, 3182, 3201, 3212, 3310, 3830
Zero-point energy: 688.4 kJ/mol
Entropy at 298.15 K (vibrations below 60 cm^-1 counted as 60): 603.4 J/(mol K)
Rotational constants (GHz): 0.627, 0.202, 0.171

## COc1cc2nnsc2cc1/C=C(\c1cnsn1)N(C)C, C13H13N5OS2

Frequencies (harmonic, cm-1): 24, 33, 48, 68, 81, 84, 96, 138, 156, 161, 185, 196, 237, 255, 275, 287, 296, 326, 340, 358, 381, 405, 462, 468, 485, 524, 538, 551, 563, 596, 621, 648, 693, 711, 717, 739, 754, 759, 810, 836, 850, 858, 862, 878, 903, 906, 934, 992, 1042, 1084, 1092, 1123, 1127, 1171, 1177, 1183, 1205, 1221, 1229, 1262, 1268, 1288, 1318, 1350, 1356, 1365, 1390, 1435, 1441, 1448, 1475, 1481, 1494, 1502, 1503, 1506, 1511, 1518, 1526, 1539, 1580, 1640, 1654, 2976, 2988, 3026, 3090, 3097, 3101, 3138, 3161, 3162, 3199, 3212, 3222, 3232
Zero-point energy: 665.1 kJ/mol
Entropy at 298.15 K (vibrations below 60 cm^-1 counted as 60): 596.2 J/(mol K)
Rotational constants (GHz): 0.349, 0.206, 0.145

## O=[N+]([O-])[C@H](O)Cc1cscn1, C5H6N2O3S

Frequencies (harmonic, cm-1): 46, 51, 71, 155, 206, 300, 309, 359, 447, 495, 529, 578, 620, 675, 682, 699, 750, 828, 847, 852, 877, 898, 927, 976, 1001, 1148, 1184, 1228, 1267, 1299, 1343, 1367, 1380, 1401, 1459, 1473, 1497, 1574, 1623, 3069, 3134, 3138, 3238, 3262, 3614
Zero-point energy: 316.3 kJ/mol
Entropy at 298.15 K (vibrations below 60 cm^-1 counted as 60): 414.7 J/(mol K)
Rotational constants (GHz): 1.822, 0.679, 0.626

## COOCO, C2H6O3

Frequencies (harmonic, cm-1): 47, 163, 242, 302, 409, 463, 611, 809, 1029, 1057, 1080, 1104, 1186, 1216, 1308, 1402, 1426, 1457, 1476, 1504, 1525, 3037, 3050, 3119, 3142, 3145, 3844
Zero-point energy: 234.2 kJ/mol
Entropy at 298.15 K (vibrations below 60 cm^-1 counted as 60): 324.1 J/(mol K)
Rotational constants (GHz): 10.829, 3.397, 2.947

## C#C[C@H]1CS[C@H]2CCCC[C@@H]12, C10H14S

Frequencies (harmonic, cm-1): 97, 116, 123, 158, 227, 273, 304, 344, 376, 431, 461, 493, 523, 592, 629, 648, 649, 697, 764, 795, 846, 859, 890, 921, 929, 962, 1003, 1036, 1062, 1066, 1097, 1106, 1121, 1135, 1172, 1218, 1236, 1248, 1267, 1296, 1315, 1320, 1346, 1353, 1360, 1378, 1391, 1400, 1412, 1485, 1489, 1495, 1503, 1505, 2170, 3016, 3018, 3028, 3040, 3040, 3041, 3052, 3072, 3076, 3080, 3088, 3093, 3134, 3465
Zero-point energy: 570.2 kJ/mol
Entropy at 298.15 K (vibrations below 60 cm^-1 counted as 60): 411.0 J/(mol K)
Rotational constants (GHz): 1.499, 0.834, 0.618

## O=CC[C@H](CF)Cc1ccc([N+](=O)[O-])cc1, C11H12FNO3

Frequencies (harmonic, cm-1): 23, 30, 52, 60, 83, 92, 140, 160, 170, 230, 248, 284, 306, 364, 375, 419, 424, 517, 529, 590, 641, 652, 701, 712, 726, 766, 823, 843, 857, 871, 887, 917, 946, 973, 988, 1002, 1007, 1036, 1075, 1120, 1133, 1138, 1161, 1194, 1198, 1237, 1242, 1274, 1307, 1335, 1344, 1349, 1385, 1386, 1409, 1417, 1425, 1449, 1457, 1497, 1521, 1535, 1584, 1650, 1654, 1776, 2940, 3022, 3042, 3058, 3061, 3068, 3110, 3115, 3180, 3184, 3234, 3234
Zero-point energy: 573.9 kJ/mol
Entropy at 298.15 K (vibrations below 60 cm^-1 counted as 60): 521.1 J/(mol K)
Rotational constants (GHz): 1.087, 0.238, 0.206